## Calculated isomers (isolated molecules, 298.15 K)

### C9H12BN7O4 (±0.3 kcal/mol)

isomer: enthalpy above the lowest of these (kcal/mol)
- C/C(=N\O)c1nnc(Oc2ncc(C)nc2N)n1B(O)O: 0.0
- C/C(=N/O)c1nnc(Oc2ncc(C)nc2N)n1B(O)O: 1.6

### C14H25N5S (±0.3 kcal/mol)

- C=C[C@@H]1CCC[C@@]([C@H](N)C(C)C)(N(C)c2cnn[nH]2)S1: 0.0
- C=C[C@@H]1CCC[C@@]([C@@H](N)C(C)C)(N(C)c2cnn[nH]2)S1: 0.1
- C=C[C@@H]1CCC[C@]([C@H](N)C(C)C)(N(C)c2cnn[nH]2)S1: 2.2

### C15H25N2O3PS (±0.3 kcal/mol)

- CP(C)[C@@]1(NS(=O)(=O)c2ccccc2)CCCCC[C@@H]1NO: 0.0
- CP(C)[C@@]1(NS(=O)(=O)c2ccccc2)CCCCC[C@H]1NO: 1.2

### C19H25NO3 (±0.3 kcal/mol)

- CC[C@@H]1CCC[C@H](/C=N/c2ccc3c(c2)C[C@@H](C(=O)O)CO3)C1: 0.0
- CC[C@@H]1CCC[C@@H](/C=N/c2ccc3c(c2)C[C@H](C(=O)O)CO3)C1: 0.6
- CC[C@@H]1CCC[C@@H](/C=N\c2ccc3c(c2)C[C@@H](C(=O)O)CO3)C1: 3.8
- CC[C@@H]1CCC[C@@H](/C=N\c2ccc3c(c2)C[C@H](C(=O)O)CO3)C1: 5.2

### C4H6N2OS (±0.4 kcal/mol)

- CCOc1ncsn1: 0.0
- Nc1c(S)c[nH]c1O: 2.8
- CCOc1cnsn1: 4.1
- CSc1noc(C)n1: 16.7
- CCOc1nncs1: 18.8
- C[C@@]1(NOC#N)CS1: 65.9

### C8H11F2N (±0.5 kcal/mol)

- NC[C@H]1C=C[C@H](C(F)F)C=C1: 0.0
- NC/C=C/C=C/C=C/C(F)F: 15.1
- C=C/C=C/N[C@@H](C=C)C(F)F: 21.4
- C#CCCN(C)/C=C/C(F)F: 39.8

### C6H7NO3 (±0.2 kcal/mol)

- C=C(/C=C/C(=O)O)C(N)=O: 0.0
- C=C(/C=C\C(=O)O)C(N)=O: 3.5

### C7H7N3O3 (±0.2 kcal/mol)

- Nc1ccnc(/C=N\O)c1C(=O)O: 0.0
- Nc1ccnc(/C=N/O)c1C(=O)O: 0.7